Electron affinities of radicals, calculated (isolated molecules, 298.15 K, from a machine-learned potential, ±0.5 kcal/mol)

{"radical": "N#Cc1cncc([O])c1", "anion": "N#Cc1cncc([O-])c1", "electron_affinity_kcal_per_mol": 75.2}
{"radical": "[NH]Cc1cncc(N)c1", "anion": "[NH-]Cc1cncc(N)c1", "electron_affinity_kcal_per_mol": 25.6}
{"radical": "[NH]c1cncc(CN)c1", "anion": "[NH-]c1cncc(CN)c1", "electron_affinity_kcal_per_mol": 45.7}
{"radical": "[NH]Cc1cncc(O)c1", "anion": "[NH-]Cc1cncc(O)c1", "electron_affinity_kcal_per_mol": 31.1}
{"radical": "NCc1cncc([O])c1", "anion": "NCc1cncc([O-])c1", "electron_affinity_kcal_per_mol": 60.7}
{"radical": "[NH]c1cncc(Br)c1", "anion": "[NH-]c1cncc(Br)c1", "electron_affinity_kcal_per_mol": 52.3}
{"radical": "[NH]c1cncc(C=O)c1", "anion": "[NH-]c1cncc(C=O)c1", "electron_affinity_kcal_per_mol": 53.7}
{"radical": "[NH]c1cncc(F)c1", "anion": "[NH-]c1cncc(F)c1", "electron_affinity_kcal_per_mol": 49.6}